Isomers of C8H12NO3P, calculated (gas phase, 298.15 K, machine-learned potential, ±0.02 eV):

isomer	relative enthalpy (eV)
CO[P@@](C)(=O)OCc1ccncc1	0.000
CC(=O)[C@@H]1C(=O)NC(=O)[C@H]1P(C)C	1.236